Computed heats of reaction (isolated molecules, 298.15 K, from a machine-learned potential, ±4 kJ/mol)

{"reaction": "CN(C)c1cc2c[nH]nc2c(S(N)(=O)=O)n1 + ClCl → CN(C)c1nc(S(N)(=O)=O)c2n[nH]cc2c1Cl + Cl", "type": "chlorination of the aromatic ring", "delta_h_kj_per_mol": -100.7}
{"reaction": "CN(C)c1cc[nH]c1 + ClCl → CN(C)c1c[nH]cc1Cl + Cl", "type": "chlorination of the aromatic ring", "delta_h_kj_per_mol": -112.6}
{"reaction": "CN(C)c1ccc(C(=O)Nc2ccc(S)c(C#N)c2)cc1 + O[N+](=O)[O-] → CN(C)c1ccc(C(=O)Nc2ccc(S)c(C#N)c2)cc1[N+](=O)[O-] + O", "type": "nitration of the aromatic ring with nitric acid", "delta_h_kj_per_mol": -100.8}
{"reaction": "CN(C)c1ccc2ncnc(N)c2c1 + ClCl → CN(C)c1cc(Cl)c2ncnc(N)c2c1 + Cl", "type": "chlorination of the aromatic ring", "delta_h_kj_per_mol": -114.4}
{"reaction": "CN(C)c1cccc(Cl)c1NS(=O)(=O)c1ccccn1 + O[N+](=O)[O-] → CN(C)c1cccc(Cl)c1NS(=O)(=O)c1ncccc1[N+](=O)[O-] + O", "type": "nitration of the aromatic ring with nitric acid", "delta_h_kj_per_mol": -81.5}
{"reaction": "CN(C)c1cccc(NC(=O)Nc2ccccc2)c1 + O → CN(C)c1cccc(N)c1 + O=C(O)Nc1ccccc1", "type": "hydrolysis of the C(=O)-N bond", "delta_h_kj_per_mol": 1.8}
{"reaction": "CN(C)c1cccc(OCN)c1C(=O)OCC(=O)C1CCCCC1 + C → CC1CCCCC1 + CN(C)c1cccc(OCN)c1C(=O)OCC=O", "type": "exchange of groups with methane", "delta_h_kj_per_mol": 44.3}
{"reaction": "CN(C)c1cccc(SCc2ccccc2)c1 + ClCl → CN(C)c1cc(SCc2ccccc2)ccc1Cl + Cl", "type": "chlorination of the aromatic ring", "delta_h_kj_per_mol": -115.7}